Calculated vibrations (isolated molecules, harmonic)

O=C(N[C@H]1CCSC1)[C@H]1C[C@@H]2NC[C@@H]2S1, C10H16N2OS2

Frequencies (harmonic, cm-1): 24, 31, 53, 64, 85, 113, 153, 154, 184, 244, 322, 345, 371, 392, 417, 458, 475, 514, 523, 600, 662, 679, 701, 717, 735, 779, 788, 827, 858, 886, 905, 908, 952, 971, 977, 1002, 1013, 1018, 1042, 1053, 1060, 1074, 1092, 1125, 1144, 1146, 1174, 1184, 1216, 1232, 1242, 1253, 1257, 1268, 1276, 1290, 1303, 1323, 1328, 1347, 1367, 1370, 1384, 1398, 1472, 1487, 1498, 1510, 1516, 1551, 1733, 3023, 3031, 3035, 3049, 3054, 3071, 3074, 3100, 3103, 3106, 3124, 3130, 3131, 3140, 3554, 3590
Zero-point energy: 681 kJ/mol
Entropy at 298.15 K (vibrations below 60 cm^-1 counted as 60): 512.8 J/(mol K)
Rotational constants (GHz): 1.406, 0.202, 0.193

O=C(N[C@H]1CCSC1)[C@H]1CCCc2ncnnc21, C12H16N4OS

Frequencies (harmonic, cm-1): 25, 33, 59, 82, 102, 126, 155, 179, 197, 251, 287, 322, 334, 370, 374, 412, 417, 472, 488, 523, 556, 587, 621, 630, 660, 696, 707, 734, 756, 779, 838, 859, 862, 878, 893, 901, 910, 946, 970, 973, 979, 999, 1030, 1057, 1068, 1076, 1085, 1116, 1124, 1143, 1173, 1185, 1218, 1221, 1240, 1251, 1253, 1272, 1286, 1304, 1317, 1322, 1328, 1348, 1374, 1377, 1379, 1381, 1398, 1458, 1472, 1484, 1485, 1499, 1509, 1515, 1570, 1585, 1587, 1744, 3027, 3036, 3058, 3059, 3060, 3061, 3069, 3086, 3101, 3109, 3110, 3119, 3128, 3147, 3209, 3521
Zero-point energy: 736 kJ/mol
Entropy at 298.15 K (vibrations below 60 cm^-1 counted as 60): 520.9 J/(mol K)
Rotational constants (GHz): 0.584, 0.348, 0.268

O=C(N[C@H]1CCSC1)[C@H]1O[C@H]2CCCC[C@]23CCNCCC[C@@H]13, C18H30N2O2S

Frequencies (harmonic, cm-1): 21, 26, 33, 75, 86, 107, 111, 132, 145, 158, 170, 196, 217, 220, 237, 247, 277, 313, 326, 334, 354, 366, 398, 426, 436, 448, 461, 476, 483, 507, 523, 537, 552, 580, 630, 673, 684, 698, 716, 723, 770, 798, 805, 816, 840, 846, 867, 876, 888, 899, 904, 908, 915, 933, 958, 982, 996, 1004, 1012, 1036, 1041, 1046, 1051, 1057, 1076, 1081, 1085, 1092, 1118, 1125, 1130, 1160, 1161, 1180, 1184, 1197, 1200, 1214, 1230, 1232, 1233, 1240, 1252, 1277, 1280, 1294, 1300, 1302, 1312, 1315, 1318, 1326, 1334, 1347, 1357, 1361, 1367, 1382, 1383, 1385, 1395, 1403, 1404, 1408, 1410, 1416, 1418, 1428, 1473, 1479, 1482, 1484, 1486, 1492, 1497, 1498, 1505, 1507, 1508, 1514, 1519, 1547, 1738, 2946, 2968, 3013, 3020, 3026, 3027, 3030, 3036, 3037, 3037, 3038, 3040, 3048, 3052, 3057, 3058, 3065, 3070, 3072, 3075, 3081, 3087, 3089, 3098, 3108, 3112, 3121, 3133, 3565, 3615
Zero-point energy: 1244 kJ/mol
Entropy at 298.15 K (vibrations below 60 cm^-1 counted as 60): 625.0 J/(mol K)
Rotational constants (GHz): 0.392, 0.148, 0.128